## Computed conformers (gas phase, atoms numbered as in the SMILES, hydrogens last, ±0.1 kcal/mol)

### COc1cc2cc3nocc3cc2cn1

| conformer | shape | energy above the lowest (kcal/mol) |
| --- | --- | --- |
| 1 | C1-O2-C3-C4 179° | 0.00 |
| 2 | C1-O2-C3-C4 0° | 0.66 |

### C[S@](=O)CNC(=O)CC(C)(C)C

| conformer | shape | energy above the lowest (kcal/mol) |
| --- | --- | --- |
| 1 | C1-S2-C4-N5 70°; S2-C4-N5-C6 -104°; C4-N5-C6-O7 -4°; N5-C6-C8-C9 -93°; C6-C8-C9-C10 67° | 0.00 |
| 2 | C1-S2-C4-N5 67°; S2-C4-N5-C6 -112°; C4-N5-C6-O7 -5°; N5-C6-C8-C9 -139°; C6-C8-C9-C10 -72° | 0.20 |
| 3 | C1-S2-C4-N5 172°; S2-C4-N5-C6 93°; C4-N5-C6-O7 11°; N5-C6-C8-C9 104°; C6-C8-C9-C10 65° | 1.00 |
| 4 | C1-S2-C4-N5 171°; S2-C4-N5-C6 95°; C4-N5-C6-O7 11°; N5-C6-C8-C9 180°; C6-C8-C9-C10 -179° | 2.27 |

### C#C[C@H]1CCCO[C@](C(=O)N[C@H]2CC[C@H]3SC[C@]32N)(C(C)(C)C)N1

| conformer | shape | energy above the lowest (kcal/mol) |
| --- | --- | --- |
| 1 | O7-C8-C9-O10 138°; C8-C9-N11-C12 170°; C9-N11-C12-C13 71°; C17-C18-N19-H42 -173°; O7-C8-C20-C21 168°; hydrogen bond N24-H···O10 2.10 Å | 0.00 |
| 2 | O7-C8-C9-O10 140°; C8-C9-N11-C12 -178°; C9-N11-C12-C13 108°; C17-C18-N19-H42 -40°; O7-C8-C20-C21 -72°; hydrogen bond N24-H···O10 2.11 Å | 1.25 |
| 3 | O7-C8-C9-O10 -17°; C8-C9-N11-C12 -172°; C9-N11-C12-C13 172°; C17-C18-N19-H42 -45°; O7-C8-C20-C21 -58°; hydrogen bond N19-H···O10 2.19 Å | 1.59 |
| 4 | O7-C8-C9-O10 178°; C8-C9-N11-C12 -173°; C9-N11-C12-C13 162°; C17-C18-N19-H42 85°; O7-C8-C20-C21 67°; hydrogen bond N19-H···O10 2.18 Å | 2.74 |
| 5 | O7-C8-C9-O10 -42°; C8-C9-N11-C12 -175°; C9-N11-C12-C13 95°; C17-C18-N19-H42 77°; O7-C8-C20-C21 -63°; hydrogen bond N11-H···N24 2.06 Å | 4.10 |

### C#C[C@H]1CCCO[C@](C(=O)N[C@H]2CC[C@H]3SC[C@@]32N)(C(C)(C)C)N1

| conformer | shape | energy above the lowest (kcal/mol) |
| --- | --- | --- |
| 1 | O7-C8-C9-O10 167°; C8-C9-N11-C12 -174°; C9-N11-C12-C13 122°; C17-C18-N19-H42 -69°; O7-C8-C20-C21 65° | 0.00 |
| 2 | O7-C8-C9-O10 143°; C8-C9-N11-C12 -176°; C9-N11-C12-C13 -45°; C17-C18-N19-H42 176°; O7-C8-C20-C21 171°; hydrogen bond N19-H···O10 2.10 Å; hydrogen bond N24-H···O10 2.13 Å | 0.58 |
| 3 | O7-C8-C9-O10 -48°; C8-C9-N11-C12 -179°; C9-N11-C12-C13 -180°; C17-C18-N19-H42 53°; O7-C8-C20-C21 54°; hydrogen bond N11-H···N24 2.09 Å | 1.78 |
| 4 | O7-C8-C9-O10 139°; C8-C9-N11-C12 -177°; C9-N11-C12-C13 126°; C17-C18-N19-H42 -66°; O7-C8-C20-C21 -67°; hydrogen bond N24-H···O10 2.09 Å | 2.30 |

### CSC=C=CCSC

| conformer | shape | energy above the lowest (kcal/mol) |
| --- | --- | --- |
| 1 | C1-S2-C3-C4 1°; C4-C5-C6-S7 107°; C5-C6-S7-C8 173° | 0.00 |
| 2 | C1-S2-C3-C4 21°; C4-C5-C6-S7 -90°; C5-C6-S7-C8 79° | 0.09 |
| 3 | C1-S2-C3-C4 0°; C4-C5-C6-S7 -104°; C5-C6-S7-C8 -66° | 0.10 |
| 4 | C1-S2-C3-C4 0°; C4-C5-C6-S7 -117°; C5-C6-S7-C8 -72° | 0.89 |

18
CSC=C=CCSC conformer 1, 0.00 kcal/mol
C 2.442 0.892 1.199
S 3.295 1.289 -0.330
C 1.927 1.439 -1.420
C 0.670 1.303 -1.083
C -0.574 1.116 -0.719
C -1.227 -0.234 -0.712
S -1.423 -0.773 1.009
C -2.397 -2.258 0.718
H 3.212 0.760 1.954
H 1.780 1.705 1.488
H 1.867 -0.026 1.093
H 2.213 1.663 -2.440
H -1.168 1.954 -0.369
H -0.617 -0.955 -1.253
H -2.217 -0.185 -1.168
H -2.597 -2.707 1.688
H -3.342 -2.013 0.239
H -1.845 -2.969 0.106

18
CSC=C=CCSC conformer 2, 0.09 kcal/mol
C -2.154 -1.154 0.122
S -1.366 -1.631 1.667
C 0.310 -1.790 1.144
C 0.803 -1.232 0.068
C 1.215 -0.615 -1.011
C 1.784 0.777 -1.001
S 0.515 2.055 -1.223
C -0.130 2.088 0.458
H -2.000 -1.929 -0.626
H -1.775 -0.206 -0.252
H -3.215 -1.061 0.341
H 0.916 -2.405 1.797
H 1.120 -1.102 -1.976
H 2.310 0.980 -0.070
H 2.484 0.907 -1.824
H 0.608 2.505 1.140
H -0.412 1.091 0.794
H -1.013 2.723 0.452

18
CSC=C=CCSC conformer 3, 0.10 kcal/mol
C 1.999 1.154 1.354
S 1.081 1.708 2.793
C -0.556 1.326 2.285
C -0.888 0.791 1.137
C -1.169 0.215 -0.005
C -1.190 -1.275 -0.187
S 0.259 -1.914 -1.071
C -0.013 -1.154 -2.680
H 1.816 0.099 1.160
H 3.050 1.310 1.583
H 1.724 1.736 0.477
H -1.305 1.578 3.024
H -1.387 0.828 -0.873
H -1.179 -1.774 0.780
H -2.084 -1.589 -0.727
H 0.750 -1.545 -3.348
H -0.993 -1.423 -3.070
H 0.084 -0.072 -2.632

18
CSC=C=CCSC conformer 4, 0.89 kcal/mol
C 2.848 1.469 0.688
S 1.954 2.665 1.683
C 0.336 1.988 1.601
C -0.010 0.898 0.964
C -0.348 -0.182 0.305
C -0.804 -0.169 -1.125
S -2.505 -0.752 -1.347
C -2.257 -2.506 -1.028
H 3.888 1.784 0.685
H 2.766 0.475 1.122
H 2.466 1.456 -0.331
H -0.397 2.566 2.150
H -0.314 -1.143 0.808
H -0.782 0.845 -1.517
H -0.155 -0.790 -1.745
H -3.211 -2.997 -1.203
H -1.517 -2.919 -1.711
H -1.956 -2.688 0.001

### CP(C)C=C=Cc1cccs1

| conformer | shape | energy above the lowest (kcal/mol) |
| --- | --- | --- |
| 1 | C1-P2-C4-C5 13°; C5-C6-C7-C8 179° | 0.00 |
| 2 | C1-P2-C4-C5 -112°; C5-C6-C7-C8 -179° | 0.30 |
| 3 | C1-P2-C4-C5 -111°; C5-C6-C7-C8 -176° | 0.30 |
| 4 | C1-P2-C4-C5 -11°; C5-C6-C7-C8 -5° | 1.18 |